# Reaction thermochemistry (computed, gas phase, 298.15 K, from a machine-learned potential, ±4 kJ/mol)

reaction	type	reaction enthalpy (kJ/mol)
CSc1ncccc1C(N)=O + nitric acid (O[N+](=O)[O-]) → CSc1nc([N+](=O)[O-])ccc1C(N)=O + water (O)	nitration of the aromatic ring with nitric acid	-119.4
CSc1ncccc1C(N)=O + methane (C) → CSc1ncccc1C + formamide (NC=O)	exchange of groups with methane	22.2
CSc1ncccc1C(N)=O + chlorine (ClCl) → CSc1nc(Cl)ccc1C(N)=O + hydrogen chloride (Cl)	chlorination of the aromatic ring	-128.8
CSc1ncccc1C(N)=O + water (O) → CSc1ncccc1C(=O)O + ammonia (N)	hydrolysis of the C(=O)-N bond	4.2
CC(=O)CC(C)(Oc1ccccc1N)c1nnc[nH]1 + chlorine (ClCl) → CC(=O)CC(C)(Oc1ccccc1N)c1nnc(Cl)[nH]1 + hydrogen chloride (Cl)	chlorination of the aromatic ring	-109.8
CC(=O)CC(C)(Oc1ccccc1N)c1nnc[nH]1 + nitric acid (O[N+](=O)[O-]) → CC(=O)CC(C)(Oc1ccc([N+](=O)[O-])cc1N)c1nnc[nH]1 + water (O)	nitration of the aromatic ring with nitric acid	-133.5
CC(=O)CC(C)(Oc1ccccc1N)c1nnc[nH]1 + water (O) → CC(O)(O)CC(C)(Oc1ccccc1N)c1nnc[nH]1	hydration of the carbonyl group	-24.2
CC(=O)CC(C)(Oc1ccccc1N)c1nnc[nH]1 + hydrogen cyanide (C#N) → CC(O)(C#N)CC(C)(Oc1ccccc1N)c1nnc[nH]1	addition of hydrogen cyanide to the carbonyl group	-59.1
O=NOCC(=O)NCCc1ccccc1 + chlorine (ClCl) → O=NOC(Cl)C(=O)NCCc1ccccc1 + hydrogen chloride (Cl)	chlorination of a saturated carbon	-111.5
O=NOCC(=O)NCCc1ccccc1 + nitric acid (O[N+](=O)[O-]) → O=NOCC(=O)NCCc1cccc([N+](=O)[O-])c1 + water (O)	nitration of the aromatic ring with nitric acid	-123.5
O=NOCC(=O)NCCc1ccccc1 + nitric acid (O[N+](=O)[O-]) → O=NOCC(=O)NCCc1ccc([N+](=O)[O-])cc1 + water (O)	nitration of the aromatic ring with nitric acid	-123.7
O=NOCC(=O)NCCc1ccccc1 + chlorine (ClCl) → O=NOCC(=O)NCC(Cl)c1ccccc1 + hydrogen chloride (Cl)	chlorination of a saturated carbon	-121.9
COS(=O)(=O)OCC(F)F + water (O) → COS(=O)(=O)O + OCC(F)F	hydrolysis of the sulfonate or sulfate	8.3
COS(=O)(=O)OCC(F)F + chlorine (ClCl) → O=S(=O)(OCCl)OCC(F)F + hydrogen chloride (Cl)	chlorination of a saturated carbon	-112.0
COS(=O)(=O)OCC(F)F + methane (C) → CCOS(=O)(=O)OC + FCF	exchange of groups with methane	19.2
COS(=O)(=O)OCC(F)F + methane (C) → CC(F)F + dimethyl sulfate (COS(=O)(=O)OC)	exchange of groups with methane	0.9